# Reaction enthalpies from bond strengths (calculated, isolated molecules, 298.15 K, bond dissociation enthalpies in kJ/mol, ±1.8 kJ/mol)

OCC=NCCl + hydrogen chloride, Cl → OCCl + C=NCCl: ΔH 49.2 kJ/mol
  broken: C-C in OCC=NCCl 376.8, Cl-H in hydrogen chloride, Cl 431.1
  formed: C-Cl in OCCl 348.1, C-H in C=NCCl 410.6